## Reaction thermochemistry (calculated, isolated molecules, 298.15 K, ±0.03 eV)

reaction: heat of reaction (eV)
- C=CCOC(=O)C[Si](C)(C)C + hydrogen chloride, Cl = CC(Cl)COC(=O)C[Si](C)(C)C: -0.818
- C=CCOC(=O)C[Si](C)(C)C + bromine, BrBr = C[Si](C)(C)CC(=O)OCC(Br)CBr: -1.299
- C=CCOC(=O)C[Si](C)(C)C + 1,3-butadiene, C=CC=C = C[Si](C)(C)CC(=O)OCC1CC=CCC1: -1.798
- C=CCOC(=O)C[Si](C)(C)C + water, O = CC(O)COC(=O)C[Si](C)(C)C: -0.605
- C=CCOC(=O)C[Si](C)(C)C + hydrogen bromide, Br = C[Si](C)(C)CC(=O)OCCCBr: -0.770
- C=CCOC(=O)C[Si](C)(C)C + hydrogen bromide, Br = CC(Br)COC(=O)C[Si](C)(C)C: -0.868
- C=CCOC(=O)C[Si](C)(C)C + chlorine, ClCl = C=CCOC(=O)C(Cl)[Si](C)(C)C + hydrogen chloride, Cl: -1.035
- C=CCOC(=O)C[Si](C)(C)C + water, O = C[Si](C)(C)CC(=O)OCCCO: -0.570
- C=CCC(N)CS(C)(=O)=O + water, O = CC(O)CC(N)CS(C)(=O)=O: -0.519
- C=CCC(N)CS(C)(=O)=O + chlorine, ClCl = C=CC(Cl)C(N)CS(C)(=O)=O + hydrogen chloride, Cl: -1.292
- C=CCC(N)CS(C)(=O)=O + hydrogen bromide, Br = CS(=O)(=O)CC(N)CCCBr: -0.653
- C=CCC(N)CS(C)(=O)=O + methane, C = propene, C=CC + CC(N)CS(C)(=O)=O: 0.120
- C=CCC(N)CS(C)(=O)=O + bromine, BrBr = CS(=O)(=O)CC(N)CC(Br)CBr: -1.252
- C=CCC(N)CS(C)(=O)=O + water, O = CS(=O)(=O)CC(N)CCCO: -0.335
- C=CCC(N)CS(C)(=O)=O + chlorine, ClCl = C=CCC(N)C(Cl)S(C)(=O)=O + hydrogen chloride, Cl: -1.081
- C=CCC(N)CS(C)(=O)=O + hydrogen, [H][H] = CCCC(N)CS(C)(=O)=O: -1.264
- C=C(C)CC#Cc1ccc(N)cc1 + hydrogen bromide, Br = CC(C)(Br)CC#Cc1ccc(N)cc1: -0.868
- C=C(C)CC#Cc1ccc(N)cc1 + hydrogen bromide, Br = CC(CBr)CC#Cc1ccc(N)cc1: -0.715
- C=C(C)CC#Cc1ccc(N)cc1 + bromine, BrBr = CC(Br)(CBr)CC#Cc1ccc(N)cc1: -1.307
- C=C(C)CC#Cc1ccc(N)cc1 + chlorine, ClCl = C=C(C)C(Cl)C#Cc1ccc(N)cc1 + hydrogen chloride, Cl: -1.175
- C=C(C)CC#Cc1ccc(N)cc1 + chlorine, ClCl = C=C(CCl)CC#Cc1ccc(N)cc1 + hydrogen chloride, Cl: -1.196
- C=C(C)CC#Cc1ccc(N)cc1 + nitric acid, O[N+](=O)[O-] = C=C(C)CC#Cc1ccc(N)cc1[N+](=O)[O-] + water, O: -1.183
- C=C(C)CC#Cc1ccc(N)cc1 + hydrogen chloride, Cl = CC(C)(Cl)CC#Cc1ccc(N)cc1: -0.805
- C=C(C)CC#Cc1ccc(N)cc1 + hydrogen, [H][H] = C=C(C)CC=Cc1ccc(N)cc1: -1.694
- O=[N+]([O-])c1cncc(S)c1 + chlorine, ClCl = O=[N+]([O-])c1cncc(S)c1Cl + hydrogen chloride, Cl: -0.978
- O=[N+]([O-])c1cncc(S)c1 + nitric acid, O[N+](=O)[O-] = O=[N+]([O-])c1cc(S)cnc1[N+](=O)[O-] + water, O: -0.822
- O=[N+]([O-])c1cncc(S)c1 + 3 hydrogen, [H][H] = Nc1cncc(S)c1 + 2 water, O: -4.869
- O=[N+]([O-])c1cncc(S)c1 + nitric acid, O[N+](=O)[O-] = O=[N+]([O-])c1cncc(S)c1[N+](=O)[O-] + water, O: -0.745
- O=[N+]([O-])c1cncc(S)c1 + chlorine, ClCl = O=[N+]([O-])c1cnc(Cl)c(S)c1 + hydrogen chloride, Cl: -1.301
- Oc1coc(-c2ccccc2)n1 + nitric acid, O[N+](=O)[O-] = O=[N+]([O-])c1cccc(-c2nc(O)co2)c1 + water, O: -1.284
- Oc1coc(-c2ccccc2)n1 + chlorine, ClCl = Oc1nc(-c2ccccc2)oc1Cl + hydrogen chloride, Cl: -1.065
- Oc1coc(-c2ccccc2)n1 + nitric acid, O[N+](=O)[O-] = O=[N+]([O-])c1oc(-c2ccccc2)nc1O + water, O: -1.223
- Oc1coc(-c2ccccc2)n1 + chlorine, ClCl = Oc1coc(-c2ccc(Cl)cc2)n1 + hydrogen chloride, Cl: -1.268
- ClCC1=NCCO1 + chlorine, ClCl = ClCC1=NC(Cl)CO1 + hydrogen chloride, Cl: -1.319
- ClCC1=NCCO1 + water, O = OCC1=NCCO1 + hydrogen chloride, Cl: 0.101
- ClCC1=NCCO1 + chlorine, ClCl = ClCC1=NCC(Cl)O1 + hydrogen chloride, Cl: -1.368
- ClCC1=NCCO1 + methane, C = CC1=NCCO1 + chloromethane, CCl: -0.014
- ClCC1=NCCO1 + hydrogen, [H][H] = ClCC1NCCO1: -0.592